# Calculated acidities of COC1C(C)C1(B(O)O)N(C)c1ccc2ccccc2c1 (gas phase, 298.15 K, machine-learned potential, ±0.7 kcal/mol)

{"ion_formed": "COC1C(C)C1(B([O-])O)N(C)c1ccc2ccccc2c1", "atom": "O", "deprotonation_enthalpy_kcal_per_mol": 349.7}